Effects of one substituent, calculated (isolated molecules, 298.15 K, ±0.5 kcal/mol)

Addition of methanol to the carbonyl group with CO:

| substituent | molecule | product | reaction enthalpy (kcal/mol) |
| --- | --- | --- | --- |
| carboxy | CC(=O)CC(=O)O | COC(C)(O)CC(=O)O | -12.6 |
| mercapto | CC(=O)CS | COC(C)(O)CS | -12.1 |
| methylsulfonyloxy | CC(=O)COS(C)(=O)=O | COC(C)(O)COS(C)(=O)=O | -11.5 |
| carbamoyl | CC(=O)CC(N)=O | COC(C)(O)CC(N)=O | -11.4 |
| trifluoromethoxy | CC(=O)COC(F)(F)F | COC(C)(O)COC(F)(F)F | -11.0 |
| 4-cyanophenyl | CC(=O)Cc1ccc(C#N)cc1 | COC(C)(O)Cc1ccc(C#N)cc1 | -10.7 |
| methylthio | CSCC(C)=O | COC(C)(O)CSC | -10.5 |
| 4-methylphenyl | CC(=O)Cc1ccc(C)cc1 | COC(C)(O)Cc1ccc(C)cc1 | -10.2 |
| ethyl | CCCC(C)=O | CCCC(C)(O)OC | -8.3 |
| methyl | CCC(C)=O (2-butanone) | CCC(C)(O)OC | -8.1 |
| dihydroxyboryl | CC(=O)CB(O)O | COC(C)(O)CB(O)O | -7.2 |
| trimethylsilyl | CC(=O)C[Si](C)(C)C | COC(C)(O)C[Si](C)(C)C | -6.0 |

Bond dissociation enthalpy:

| substituent | molecule | product | bond dissociation enthalpy (kcal/mol) |
| --- | --- | --- | --- |
| H | C=CC1C=CCC1 | C=C[C]1C=CCC1 + [H] | 73.0 |
| chloro | C=CC1CCC=C1Cl | C=C[C]1CCC=C1Cl + [H] | 73.7 |
| trimethylsilyl | C=CC1CCC=C1[Si](C)(C)C | C=C[C]1CCC=C1[Si](C)(C)C + [H] | 74.3 |
| fluoromethyl | C=CC1CCC=C1CF | C=C[C]1CCC=C1CF + [H] | 74.6 |
| 4-(trifluoromethyl)phenyl | C=CC1CCC=C1c1ccc(C(F)(F)F)cc1 | C=C[C]1CCC=C1c1ccc(C(F)(F)F)cc1 + [H] | 74.6 |
| acetoxy | C=CC1CCC=C1OC(C)=O | C=C[C]1CCC=C1OC(C)=O + [H] | 74.9 |
| 2-thienyl | C=CC1CCC=C1c1cccs1 | C=C[C]1CCC=C1c1cccs1 + [H] | 75.7 |

| substituent | molecule | product | bond dissociation enthalpy (kcal/mol) |
| --- | --- | --- | --- |
| acetyl | CC(=O)NC(NC(=O)c1ccccc1)C(C)=O | CC(=O)N[C](NC(=O)c1ccccc1)C(C)=O + [H] | 80.8 |
| carbamoyl | CC(=O)NC(NC(=O)c1ccccc1)C(N)=O | CC(=O)N[C](NC(=O)c1ccccc1)C(N)=O + [H] | 82.2 |
| acetamido | CC(=O)NC(NC(C)=O)NC(=O)c1ccccc1 | CC(=O)N[C](NC(C)=O)NC(=O)c1ccccc1 + [H] | 82.4 |
| cyano | CC(=O)NC(C#N)NC(=O)c1ccccc1 | CC(=O)N[C](C#N)NC(=O)c1ccccc1 + [H] | 83.8 |
| nitro | CC(=O)NC(NC(=O)c1ccccc1)[N+](=O)[O-] | CC(=O)N[C](NC(=O)c1ccccc1)[N+](=O)[O-] + [H] | 89.1 |
| methylsulfonyl | CC(=O)NC(NC(=O)c1ccccc1)S(C)(=O)=O | CC(=O)N[C](NC(=O)c1ccccc1)S(C)(=O)=O + [H] | 89.6 |
| methyl | CC(=O)NC(C)NC(=O)c1ccccc1 | C[C](NC(C)=O)NC(=O)c1ccccc1 + [H] | 91.1 |
| hydroxymethyl | CC(=O)NC(CO)NC(=O)c1ccccc1 | CC(=O)N[C](CO)NC(=O)c1ccccc1 + [H] | 91.8 |
| chloro | CC(=O)NC(Cl)NC(=O)c1ccccc1 | CC(=O)N[C](Cl)NC(=O)c1ccccc1 + [H] | 94.7 |
| bromo | CC(=O)NC(Br)NC(=O)c1ccccc1 | CC(=O)N[C](Br)NC(=O)c1ccccc1 + [H] | 95.0 |
| trifluoromethyl | CC(=O)NC(NC(=O)c1ccccc1)C(F)(F)F | CC(=O)N[C](NC(=O)c1ccccc1)C(F)(F)F + [H] | 95.3 |
| methoxy | COC(NC(C)=O)NC(=O)c1ccccc1 | CO[C](NC(C)=O)NC(=O)c1ccccc1 + [H] | 95.8 |